Vibrations, calculated (isolated molecules, harmonic)

**CN(C)CC(=O)O, C4H9NO2**

Harmonic vibrations (cm^-1): 86, 113, 194, 255, 274, 368, 396, 409, 504, 584, 654, 826, 884, 894, 1006, 1069, 1074, 1126, 1175, 1209, 1240, 1305, 1314, 1369, 1420, 1450, 1468, 1489, 1496, 1509, 1512, 1522, 1851, 2978, 2981, 3019, 3089, 3090, 3091, 3132, 3136, 3545
Zero-point energy: 360 kJ/mol
Entropy at 298.15 K (vibrations below 60 cm^-1 counted as 60): 357.4 J/(mol K)
Rotational constants (GHz): 5.150, 1.624, 1.549

**NC(=O)[C@@H]1CC[C@@H]2[C@@H](CNCC[C@H]2N)[C@H]1CC1CSC1, C15H27N3OS**

Harmonic vibrations (cm^-1): 33, 38, 45, 64, 84, 104, 112, 129, 132, 163, 206, 227, 232, 239, 244, 277, 302, 310, 344, 355, 376, 398, 428, 431, 458, 472, 507, 539, 542, 550, 566, 583, 634, 699, 710, 747, 762, 787, 796, 811, 846, 852, 862, 882, 896, 912, 925, 932, 946, 977, 992, 998, 1015, 1023, 1036, 1046, 1063, 1076, 1086, 1104, 1108, 1120, 1123, 1134, 1147, 1167, 1183, 1185, 1203, 1207, 1228, 1238, 1253, 1266, 1273, 1283, 1299, 1302, 1310, 1318, 1331, 1337, 1340, 1346, 1356, 1372, 1378, 1381, 1386, 1388, 1396, 1406, 1415, 1416, 1430, 1442, 1481, 1483, 1487, 1490, 1494, 1498, 1504, 1510, 1516, 1626, 1661, 1760, 2962, 2964, 2980, 2992, 3012, 3017, 3024, 3028, 3034, 3050, 3052, 3058, 3062, 3065, 3066, 3069, 3072, 3080, 3082, 3084, 3127, 3134, 3482, 3551, 3570, 3604, 3740
Zero-point energy: 1106 kJ/mol
Entropy at 298.15 K (vibrations below 60 cm^-1 counted as 60): 602.8 J/(mol K)
Rotational constants (GHz): 0.359, 0.231, 0.167

**CC(=O)C[C@@H]1C[N@@]1Cc1ccccc1, C12H15NO**

Harmonic vibrations (cm^-1): 40, 43, 56, 70, 92, 133, 160, 216, 275, 316, 339, 368, 402, 410, 434, 510, 530, 594, 616, 629, 711, 753, 781, 824, 838, 859, 863, 889, 928, 948, 987, 992, 1002, 1006, 1020, 1043, 1049, 1068, 1100, 1105, 1120, 1131, 1173, 1192, 1198, 1204, 1239, 1246, 1274, 1286, 1318, 1337, 1362, 1378, 1396, 1436, 1466, 1476, 1478, 1489, 1502, 1514, 1534, 1634, 1655, 1769, 2972, 3036, 3060, 3078, 3108, 3112, 3117, 3130, 3161, 3174, 3175, 3187, 3198, 3208, 3208
Zero-point energy: 644 kJ/mol
Entropy at 298.15 K (vibrations below 60 cm^-1 counted as 60): 483.1 J/(mol K)
Rotational constants (GHz): 0.975, 0.591, 0.447

**COCC(=O)/C=C\Br, C5H7BrO2**

Harmonic vibrations (cm^-1): 21, 46, 97, 117, 153, 231, 299, 305, 425, 475, 598, 640, 700, 735, 897, 972, 1024, 1026, 1145, 1189, 1203, 1227, 1241, 1262, 1377, 1396, 1476, 1496, 1501, 1519, 1623, 1747, 2994, 3004, 3035, 3064, 3150, 3202, 3221
Zero-point energy: 298 kJ/mol
Entropy at 298.15 K (vibrations below 60 cm^-1 counted as 60): 410.5 J/(mol K)
Rotational constants (GHz): 5.318, 0.493, 0.453

**OCCc1ccc(C2CC2)[nH]1, C9H13NO**

Harmonic vibrations (cm^-1): 32, 62, 104, 119, 159, 186, 268, 293, 325, 374, 462, 477, 576, 589, 652, 673, 711, 782, 799, 833, 843, 875, 900, 935, 945, 1000, 1016, 1052, 1054, 1065, 1080, 1096, 1100, 1132, 1180, 1202, 1205, 1232, 1256, 1260, 1286, 1312, 1380, 1394, 1443, 1454, 1464, 1471, 1478, 1512, 1525, 1567, 1641, 3018, 3030, 3066, 3098, 3141, 3146, 3155, 3235, 3238, 3249, 3254, 3651, 3858
Zero-point energy: 544 kJ/mol
Entropy at 298.15 K (vibrations below 60 cm^-1 counted as 60): 430.4 J/(mol K)
Rotational constants (GHz): 2.237, 0.629, 0.519

**O=C(O)OC(=O)n1cnnc1C#C[C@@H]1CCCO[C@@H]2SCC[C@@H]2C1, C15H17N3O5S**

Harmonic vibrations (cm^-1): 35, 39, 46, 67, 73, 90, 115, 116, 125, 141, 175, 186, 191, 213, 227, 237, 245, 277, 316, 334, 362, 375, 386, 402, 428, 446, 479, 516, 524, 538, 563, 604, 616, 651, 654, 663, 702, 705, 713, 740, 771, 775, 794, 843, 858, 860, 879, 900, 911, 925, 946, 955, 969, 982, 999, 1002, 1015, 1041, 1064, 1079, 1088, 1112, 1128, 1141, 1147, 1169, 1184, 1203, 1215, 1235, 1239, 1260, 1270, 1278, 1298, 1308, 1314, 1331, 1354, 1358, 1360, 1370, 1380, 1389, 1399, 1404, 1419, 1426, 1449, 1487, 1495, 1498, 1503, 1506, 1508, 1528, 1546, 1823, 1884, 2302, 3024, 3026, 3029, 3042, 3045, 3049, 3057, 3066, 3070, 3090, 3096, 3106, 3115, 3128, 3135, 3284, 3523
Zero-point energy: 844 kJ/mol
Entropy at 298.15 K (vibrations below 60 cm^-1 counted as 60): 628.0 J/(mol K)
Rotational constants (GHz): 0.426, 0.138, 0.132